Computed enthalpies of isomers (isolated molecules, 298.15 K, ±1.2 kJ/mol)

C7H14N2Si

isomer: ΔH relative to the lowest isomer listed (kJ/mol)
C[Si](C)(C)[C@@H]1C[N@@]1CC#N: 0.0
C[Si](C)(C)[C@@H]1C[N@]1CC#N: 14.1

C8H14O2S

O=C(O)C[C@H]1CC[C@H](S)CC1: 0.0
O=C(O)C[C@H]1CC[C@@H](S)CC1: 3.1

C5H13N3

CN(/C=C/CN)CN: 47.3
CN(C)C/N=C/CN: 61.9
CN(/C=C\N)CCN: 47.5
CN(C)C(=N)CCN: 0.0

C4H5BrO3

CC(=O)OCC(=O)Br: 46.4
O=CC[C@@H](Br)C(=O)O: 55.8
O=C(/C=C\O)OCBr: 89.3
O=CCC(=O)OCBr: 105.1
O=C(O)/C=C/[C@@H](O)Br: 81.0
O=C(O)CCC(=O)Br: 0.0